## Calculated heats of reaction (isolated molecules, 298.15 K, from a machine-learned potential, ±0.7 kcal/mol)

reaction: heat of reaction (kcal/mol); Gibbs energy of reaction (kcal/mol); log10 K
- N#CN1CCN(C(F)(F)F)CC1 + O → NC(=O)N1CCN(C(F)(F)F)CC1: -30.0; -18.2; 13.3
- N#CN1CCN(C(F)(F)F)CC1 + ClCl → N#CN1CCN(C(F)(F)F)CC1Cl + Cl: -26.8; -26.2; 19.2
- CCC1CCCC1OS(=O)(=O)O + ClCl → CCC1(Cl)CCCC1OS(=O)(=O)O + Cl: -31.5; -30.1; 22.1
- CCC1CCCC1OS(=O)(=O)O + O → CCC1CCCC1O + O=S(=O)(O)O: 6.8; 4.8; -3.5
- CN(C)c1ccc(S)nc1 + ClCl → CN(CCl)c1ccc(S)nc1 + Cl: -33.0; -32.2; 23.6
- CN(C)c1ccc(S)nc1 + ClCl → CN(C)c1ccc(S)nc1Cl + Cl: -29.1; -27.9; 20.5
- O=Cc1coc(Br)n1 + ClCl → O=Cc1nc(Br)oc1Cl + Cl: -24.2; -23.7; 17.4
- O=Cc1coc(Br)n1 + OO → O=C(O)c1coc(Br)n1 + O: -86.3; -84.8; 62.1
- CC(=O)OC1CCCC(c2ccccc2)O1 + ClCl → CC(=O)OC1CCCC(c2ccc(Cl)cc2)O1 + Cl: -29.5; -28.9; 21.2
- CC(=O)OC1CCCC(c2ccccc2)O1 + ClCl → CC(=O)OC1CCC(Cl)C(c2ccccc2)O1 + Cl: -30.5; -29.8; 21.8
- CN(C)c1nc(C=O)co1 + OO → CN(C)c1nc(C(=O)O)co1 + O: -87.2; -85.7; 62.8
- CN(C)c1nc(C=O)co1 + NO → CN(C)c1nc(C=NO)co1 + O: -14.7; -12.8; 9.4
- CC(=O)Nc1cc([Si](C)(C)C)on1 + ClCl → CC(=O)Nc1cc([Si](C)(C)CCl)on1 + Cl: -25.1; -24.4; 17.9
- CC(=O)Nc1cc([Si](C)(C)C)on1 + ClCl → C[Si](C)(C)c1cc(NC(=O)CCl)no1 + Cl: -26.1; -24.8; 18.2
- NCC1CN(Cc2ccccc2)CCO1 + ClCl → NCC1CN(C(Cl)c2ccccc2)CCO1 + Cl: -33.4; -32.5; 23.8
- NCC1CN(Cc2ccccc2)CCO1 + ClCl → NCC1CN(Cc2cccc(Cl)c2)CCO1 + Cl: -29.5; -28.8; 21.1